Effects of one substituent (calculated, gas phase, 298.15 K, ±0.5 kcal/mol):

**Bond dissociation enthalpy**

{"substituent": "bromo", "molecule": "O=C(NCBr)c1cccc([N+](=O)[O-])c1", "product": "O=C(NCBr)c1[c]c([N+](=O)[O-])ccc1 + [H]", "bond_dissociation_enthalpy_kcal_per_mol": 113.3}
{"substituent": "methyl", "molecule": "CCNC(=O)c1cccc([N+](=O)[O-])c1", "product": "CCNC(=O)c1[c]c([N+](=O)[O-])ccc1 + [H]", "bond_dissociation_enthalpy_kcal_per_mol": 113.3}
{"substituent": "methylthio", "molecule": "CSCNC(=O)c1cccc([N+](=O)[O-])c1", "product": "CSCNC(=O)c1[c]c([N+](=O)[O-])ccc1 + [H]", "bond_dissociation_enthalpy_kcal_per_mol": 113.6}
{"substituent": "methylsulfonyl", "molecule": "CS(=O)(=O)CNC(=O)c1cccc([N+](=O)[O-])c1", "product": "CS(=O)(=O)CNC(=O)c1[c]c([N+](=O)[O-])ccc1 + [H]", "bond_dissociation_enthalpy_kcal_per_mol": 114.0}
{"substituent": "cyclopropyl", "molecule": "O=C(NCC1CC1)c1cccc([N+](=O)[O-])c1", "product": "O=C(NCC1CC1)c1[c]c([N+](=O)[O-])ccc1 + [H]", "bond_dissociation_enthalpy_kcal_per_mol": 113.4}
{"substituent": "trifluoromethyl", "molecule": "O=C(NCC(F)(F)F)c1cccc([N+](=O)[O-])c1", "product": "O=C(NCC(F)(F)F)c1[c]c([N+](=O)[O-])ccc1 + [H]", "bond_dissociation_enthalpy_kcal_per_mol": 113.5}
{"substituent": "ethynyl", "molecule": "C#CCNC(=O)c1cccc([N+](=O)[O-])c1", "product": "C#CCNC(=O)c1[c]c([N+](=O)[O-])ccc1 + [H]", "bond_dissociation_enthalpy_kcal_per_mol": 113.7}
{"substituent": "isopropyl", "molecule": "CC(C)CNC(=O)c1cccc([N+](=O)[O-])c1", "product": "CC(C)CNC(=O)c1[c]c([N+](=O)[O-])ccc1 + [H]", "bond_dissociation_enthalpy_kcal_per_mol": 113.3}
{"substituent": "carboxy", "molecule": "O=C(O)CNC(=O)c1cccc([N+](=O)[O-])c1", "product": "O=C(O)CNC(=O)c1[c]c([N+](=O)[O-])ccc1 + [H]", "bond_dissociation_enthalpy_kcal_per_mol": 114.0}
{"substituent": "amino", "molecule": "NCNC(=O)c1cccc([N+](=O)[O-])c1", "product": "NCNC(=O)c1[c]c([N+](=O)[O-])ccc1 + [H]", "bond_dissociation_enthalpy_kcal_per_mol": 113.4}
{"substituent": "H", "molecule": "CNC(=O)c1cccc([N+](=O)[O-])c1", "product": "CNC(=O)c1[c]c([N+](=O)[O-])ccc1 + [H]", "bond_dissociation_enthalpy_kcal_per_mol": 113.3}
{"substituent": "hydroxymethyl", "molecule": "O=C(NCCO)c1cccc([N+](=O)[O-])c1", "product": "O=C(NCCO)c1[c]c([N+](=O)[O-])ccc1 + [H]", "bond_dissociation_enthalpy_kcal_per_mol": 113.3}
{"substituent": "fluoro", "molecule": "O=C(NCF)c1cccc([N+](=O)[O-])c1", "product": "O=C(NCF)c1[c]c([N+](=O)[O-])ccc1 + [H]", "bond_dissociation_enthalpy_kcal_per_mol": 113.3}
{"substituent": "mercapto", "molecule": "O=C(NCS)c1cccc([N+](=O)[O-])c1", "product": "O=C(NCS)c1[c]c([N+](=O)[O-])ccc1 + [H]", "bond_dissociation_enthalpy_kcal_per_mol": 113.8}
{"substituent": "hydroxy", "molecule": "O=C(NCO)c1cccc([N+](=O)[O-])c1", "product": "O=C(NCO)c1[c]c([N+](=O)[O-])ccc1 + [H]", "bond_dissociation_enthalpy_kcal_per_mol": 114.0}
{"substituent": "acetoxy", "molecule": "CC(=O)OCNC(=O)c1cccc([N+](=O)[O-])c1", "product": "CC(=O)OCNC(=O)c1[c]c([N+](=O)[O-])ccc1 + [H]", "bond_dissociation_enthalpy_kcal_per_mol": 114.0}
{"substituent": "chloro", "molecule": "O=C(NCCl)c1cccc([N+](=O)[O-])c1", "product": "O=C(NCCl)c1[c]c([N+](=O)[O-])ccc1 + [H]", "bond_dissociation_enthalpy_kcal_per_mol": 113.3}
{"substituent": "acetamido", "molecule": "CC(=O)NCNC(=O)c1cccc([N+](=O)[O-])c1", "product": "CC(=O)NCNC(=O)c1[c]c([N+](=O)[O-])ccc1 + [H]", "bond_dissociation_enthalpy_kcal_per_mol": 114.3}
{"substituent": "cyano", "molecule": "N#CCNC(=O)c1cccc([N+](=O)[O-])c1", "product": "N#CCNC(=O)c1[c]c([N+](=O)[O-])ccc1 + [H]", "bond_dissociation_enthalpy_kcal_per_mol": 113.7}
{"substituent": "acetyl", "molecule": "CC(=O)CNC(=O)c1cccc([N+](=O)[O-])c1", "product": "CC(=O)CNC(=O)c1[c]c([N+](=O)[O-])ccc1 + [H]", "bond_dissociation_enthalpy_kcal_per_mol": 114.1}
{"substituent": "tert-butyl", "molecule": "CC(C)(C)CNC(=O)c1cccc([N+](=O)[O-])c1", "product": "CC(C)(C)CNC(=O)c1[c]c([N+](=O)[O-])ccc1 + [H]", "bond_dissociation_enthalpy_kcal_per_mol": 113.3}
{"substituent": "ethyl", "molecule": "CCCNC(=O)c1cccc([N+](=O)[O-])c1", "product": "CCCNC(=O)c1[c]c([N+](=O)[O-])ccc1 + [H]", "bond_dissociation_enthalpy_kcal_per_mol": 113.3}
{"substituent": "methoxy", "molecule": "COCNC(=O)c1cccc([N+](=O)[O-])c1", "product": "COCNC(=O)c1[c]c([N+](=O)[O-])ccc1 + [H]", "bond_dissociation_enthalpy_kcal_per_mol": 113.4}
{"substituent": "dimethylamino", "molecule": "CN(C)CNC(=O)c1cccc([N+](=O)[O-])c1", "product": "CN(C)CNC(=O)c1[c]c([N+](=O)[O-])ccc1 + [H]", "bond_dissociation_enthalpy_kcal_per_mol": 113.3}
{"substituent": "nitro", "molecule": "O=C(NC[N+](=O)[O-])c1cccc([N+](=O)[O-])c1", "product": "O=C(NC[N+](=O)[O-])c1[c]c([N+](=O)[O-])ccc1 + [H]", "bond_dissociation_enthalpy_kcal_per_mol": 113.9}
{"substituent": "formyl", "molecule": "O=CCNC(=O)c1cccc([N+](=O)[O-])c1", "product": "O=CCNC(=O)c1[c]c([N+](=O)[O-])ccc1 + [H]", "bond_dissociation_enthalpy_kcal_per_mol": 114.0}
{"substituent": "carbamoyl", "molecule": "NC(=O)CNC(=O)c1cccc([N+](=O)[O-])c1", "product": "NC(=O)CNC(=O)c1[c]c([N+](=O)[O-])ccc1 + [H]", "bond_dissociation_enthalpy_kcal_per_mol": 113.7}
{"substituent": "methoxycarbonyl", "molecule": "COC(=O)CNC(=O)c1cccc([N+](=O)[O-])c1", "product": "COC(=O)CNC(=O)c1[c]c([N+](=O)[O-])ccc1 + [H]", "bond_dissociation_enthalpy_kcal_per_mol": 114.0}
{"substituent": "vinyl", "molecule": "C=CCNC(=O)c1cccc([N+](=O)[O-])c1", "product": "C=CCNC(=O)c1[c]c([N+](=O)[O-])ccc1 + [H]", "bond_dissociation_enthalpy_kcal_per_mol": 113.5}
{"substituent": "aminomethyl", "molecule": "NCCNC(=O)c1cccc([N+](=O)[O-])c1", "product": "NCCNC(=O)c1[c]c([N+](=O)[O-])ccc1 + [H]", "bond_dissociation_enthalpy_kcal_per_mol": 113.9}

**Deprotonation enthalpy**

{"substituent": "H", "molecule": "CC(=O)CC(F)(F)F", "product": "[CH2-]C(=O)CC(F)(F)F", "deprotonation_enthalpy_kcal_per_mol": 357.8}
{"substituent": "nitro", "molecule": "O=C(C[N+](=O)[O-])CC(F)(F)F", "product": "O=C([CH-][N+](=O)[O-])CC(F)(F)F", "deprotonation_enthalpy_kcal_per_mol": 321.6}
{"substituent": "formyl", "molecule": "O=CCC(=O)CC(F)(F)F", "product": "O=C[CH-]C(=O)CC(F)(F)F", "deprotonation_enthalpy_kcal_per_mol": 329.5}
{"substituent": "methylsulfonyl", "molecule": "CS(=O)(=O)CC(=O)CC(F)(F)F", "product": "CS(=O)(=O)[CH-]C(=O)CC(F)(F)F", "deprotonation_enthalpy_kcal_per_mol": 330.6}
{"substituent": "cyclopropyl", "molecule": "O=C(CC1CC1)CC(F)(F)F", "product": "O=C([CH-]C1CC1)CC(F)(F)F", "deprotonation_enthalpy_kcal_per_mol": 354.9}
{"substituent": "dimethylamino", "molecule": "CN(C)CC(=O)CC(F)(F)F", "product": "CN(C)[CH-]C(=O)CC(F)(F)F", "deprotonation_enthalpy_kcal_per_mol": 354.5}
{"substituent": "chloro", "molecule": "O=C(CCl)CC(F)(F)F", "product": "O=C([CH-]Cl)CC(F)(F)F", "deprotonation_enthalpy_kcal_per_mol": 347.3}
{"substituent": "tert-butyl", "molecule": "CC(C)(C)CC(=O)CC(F)(F)F", "product": "CC(C)(C)[CH-]C(=O)CC(F)(F)F", "deprotonation_enthalpy_kcal_per_mol": 352.9}
{"substituent": "aminomethyl", "molecule": "NCCC(=O)CC(F)(F)F", "product": "NC[CH-]C(=O)CC(F)(F)F", "deprotonation_enthalpy_kcal_per_mol": 352.2}
{"substituent": "cyano", "molecule": "N#CCC(=O)CC(F)(F)F", "product": "N#C[CH-]C(=O)CC(F)(F)F", "deprotonation_enthalpy_kcal_per_mol": 327.1}
{"substituent": "hydroxy", "molecule": "O=C(CO)CC(F)(F)F", "product": "O=C([CH-]O)CC(F)(F)F", "deprotonation_enthalpy_kcal_per_mol": 350.4}
{"substituent": "methoxy", "molecule": "COCC(=O)CC(F)(F)F", "product": "CO[CH-]C(=O)CC(F)(F)F", "deprotonation_enthalpy_kcal_per_mol": 354.0}
{"substituent": "2-furyl", "molecule": "O=C(Cc1ccco1)CC(F)(F)F", "product": "O=C([CH-]c1ccco1)CC(F)(F)F", "deprotonation_enthalpy_kcal_per_mol": 340.0}
{"substituent": "acetoxy", "molecule": "CC(=O)OCC(=O)CC(F)(F)F", "product": "CC(=O)O[CH-]C(=O)CC(F)(F)F", "deprotonation_enthalpy_kcal_per_mol": 350.1}
{"substituent": "fluoro", "molecule": "O=C(CF)CC(F)(F)F", "product": "O=C([CH-]F)CC(F)(F)F", "deprotonation_enthalpy_kcal_per_mol": 353.2}
{"substituent": "benzyl", "molecule": "O=C(CCc1ccccc1)CC(F)(F)F", "product": "O=C([CH-]Cc1ccccc1)CC(F)(F)F", "deprotonation_enthalpy_kcal_per_mol": 350.5}
{"substituent": "acetyl", "molecule": "CC(=O)CC(=O)CC(F)(F)F", "product": "CC(=O)[CH-]C(=O)CC(F)(F)F", "deprotonation_enthalpy_kcal_per_mol": 332.8}
{"substituent": "acetamido", "molecule": "CC(=O)NCC(=O)CC(F)(F)F", "product": "CC(=O)N[CH-]C(=O)CC(F)(F)F", "deprotonation_enthalpy_kcal_per_mol": 342.1}
{"substituent": "phenyl", "molecule": "O=C(Cc1ccccc1)CC(F)(F)F", "product": "O=C([CH-]c1ccccc1)CC(F)(F)F", "deprotonation_enthalpy_kcal_per_mol": 340.9}
{"substituent": "methoxycarbonyl", "molecule": "COC(=O)CC(=O)CC(F)(F)F", "product": "COC(=O)[CH-]C(=O)CC(F)(F)F", "deprotonation_enthalpy_kcal_per_mol": 334.1}
{"substituent": "ethynyl", "molecule": "C#CCC(=O)CC(F)(F)F", "product": "C#C[CH-]C(=O)CC(F)(F)F", "deprotonation_enthalpy_kcal_per_mol": 339.1}
{"substituent": "hydroxymethyl", "molecule": "O=C(CCO)CC(F)(F)F", "product": "O=C([CH-]CO)CC(F)(F)F", "deprotonation_enthalpy_kcal_per_mol": 347.9}
{"substituent": "carboxy", "molecule": "O=C(O)CC(=O)CC(F)(F)F", "product": "O=C(O)[CH-]C(=O)CC(F)(F)F", "deprotonation_enthalpy_kcal_per_mol": 323.0}
{"substituent": "methylthio", "molecule": "CSCC(=O)CC(F)(F)F", "product": "CS[CH-]C(=O)CC(F)(F)F", "deprotonation_enthalpy_kcal_per_mol": 346.4}
{"substituent": "ethyl", "molecule": "CCCC(=O)CC(F)(F)F", "product": "CC[CH-]C(=O)CC(F)(F)F", "deprotonation_enthalpy_kcal_per_mol": 355.7}
{"substituent": "bromo", "molecule": "O=C(CBr)CC(F)(F)F", "product": "O=C([CH-]Br)CC(F)(F)F", "deprotonation_enthalpy_kcal_per_mol": 347.1}
{"substituent": "amino", "molecule": "NCC(=O)CC(F)(F)F", "product": "N[CH-]C(=O)CC(F)(F)F", "deprotonation_enthalpy_kcal_per_mol": 353.8}
{"substituent": "vinyl", "molecule": "C=CCC(=O)CC(F)(F)F", "product": "C=C[CH-]C(=O)CC(F)(F)F", "deprotonation_enthalpy_kcal_per_mol": 343.5}
{"substituent": "carbamoyl", "molecule": "NC(=O)CC(=O)CC(F)(F)F", "product": "NC(=O)[CH-]C(=O)CC(F)(F)F", "deprotonation_enthalpy_kcal_per_mol": 330.6}
{"substituent": "isopropyl", "molecule": "CC(C)CC(=O)CC(F)(F)F", "product": "CC(C)[CH-]C(=O)CC(F)(F)F", "deprotonation_enthalpy_kcal_per_mol": 354.8}
{"substituent": "methyl", "molecule": "CCC(=O)CC(F)(F)F", "product": "C[CH-]C(=O)CC(F)(F)F", "deprotonation_enthalpy_kcal_per_mol": 357.1}
{"substituent": "mercapto", "molecule": "O=C(CS)CC(F)(F)F", "product": "O=C([CH-]S)CC(F)(F)F", "deprotonation_enthalpy_kcal_per_mol": 345.6}

**Hydrolysis of the C(=O)-O bond with O**

{"substituent": "H", "molecule": "CNC(=O)OCC#N", "product": "CNC(=O)O + N#CCO", "reaction_enthalpy_kcal_per_mol": 2.2}
{"substituent": "benzyl", "molecule": "N#CCOC(=O)NCCc1ccccc1", "product": "N#CCO + O=C(O)NCCc1ccccc1", "reaction_enthalpy_kcal_per_mol": 3.2}
{"substituent": "formyl", "molecule": "N#CCOC(=O)NCC=O", "product": "N#CCO + O=CCNC(=O)O", "reaction_enthalpy_kcal_per_mol": 2.0}
{"substituent": "cyclopropyl", "molecule": "N#CCOC(=O)NCC1CC1", "product": "N#CCO + O=C(O)NCC1CC1", "reaction_enthalpy_kcal_per_mol": 2.3}
{"substituent": "acetyl", "molecule": "CC(=O)CNC(=O)OCC#N", "product": "CC(=O)CNC(=O)O + N#CCO", "reaction_enthalpy_kcal_per_mol": 2.2}
{"substituent": "chloro", "molecule": "N#CCOC(=O)NCCl", "product": "N#CCO + O=C(O)NCCl", "reaction_enthalpy_kcal_per_mol": 1.7}
{"substituent": "ethyl", "molecule": "CCCNC(=O)OCC#N", "product": "CCCNC(=O)O + N#CCO", "reaction_enthalpy_kcal_per_mol": 2.4}
{"substituent": "ethynyl", "molecule": "C#CCNC(=O)OCC#N", "product": "C#CCNC(=O)O + N#CCO", "reaction_enthalpy_kcal_per_mol": 2.0}
{"substituent": "methylsulfonyl", "molecule": "CS(=O)(=O)CNC(=O)OCC#N", "product": "CS(=O)(=O)CNC(=O)O + N#CCO", "reaction_enthalpy_kcal_per_mol": 2.1}
{"substituent": "amino", "molecule": "N#CCOC(=O)NCN", "product": "N#CCO + NCNC(=O)O", "reaction_enthalpy_kcal_per_mol": 2.2}
{"substituent": "tert-butyl", "molecule": "CC(C)(C)CNC(=O)OCC#N", "product": "CC(C)(C)CNC(=O)O + N#CCO", "reaction_enthalpy_kcal_per_mol": 2.5}
{"substituent": "vinyl", "molecule": "C=CCNC(=O)OCC#N", "product": "C=CCNC(=O)O + N#CCO", "reaction_enthalpy_kcal_per_mol": 2.3}
{"substituent": "mercapto", "molecule": "N#CCOC(=O)NCS", "product": "N#CCO + O=C(O)NCS", "reaction_enthalpy_kcal_per_mol": 1.8}
{"substituent": "phenyl", "molecule": "N#CCOC(=O)NCc1ccccc1", "product": "N#CCO + O=C(O)NCc1ccccc1", "reaction_enthalpy_kcal_per_mol": 2.4}
{"substituent": "acetamido", "molecule": "CC(=O)NCNC(=O)OCC#N", "product": "CC(=O)NCNC(=O)O + N#CCO", "reaction_enthalpy_kcal_per_mol": 2.5}
{"substituent": "methoxy", "molecule": "COCNC(=O)OCC#N", "product": "COCNC(=O)O + N#CCO", "reaction_enthalpy_kcal_per_mol": 2.2}
{"substituent": "cyano", "molecule": "N#CCNC(=O)OCC#N", "product": "N#CCNC(=O)O + N#CCO", "reaction_enthalpy_kcal_per_mol": 1.6}
{"substituent": "carbamoyl", "molecule": "N#CCOC(=O)NCC(N)=O", "product": "N#CCO + NC(=O)CNC(=O)O", "reaction_enthalpy_kcal_per_mol": 1.8}
{"substituent": "methylthio", "molecule": "CSCNC(=O)OCC#N", "product": "CSCNC(=O)O + N#CCO", "reaction_enthalpy_kcal_per_mol": 2.5}
{"substituent": "hydroxymethyl", "molecule": "N#CCOC(=O)NCCO", "product": "N#CCO + O=C(O)NCCO", "reaction_enthalpy_kcal_per_mol": 2.2}
{"substituent": "hydroxy", "molecule": "N#CCOC(=O)NCO", "product": "N#CCO + O=C(O)NCO", "reaction_enthalpy_kcal_per_mol": 1.7}
{"substituent": "trifluoromethyl", "molecule": "N#CCOC(=O)NCC(F)(F)F", "product": "N#CCO + O=C(O)NCC(F)(F)F", "reaction_enthalpy_kcal_per_mol": 1.8}
{"substituent": "fluoro", "molecule": "N#CCOC(=O)NCF", "product": "N#CCO + O=C(O)NCF", "reaction_enthalpy_kcal_per_mol": 1.7}
{"substituent": "bromo", "molecule": "N#CCOC(=O)NCBr", "product": "N#CCO + O=C(O)NCBr", "reaction_enthalpy_kcal_per_mol": 1.7}
{"substituent": "isopropyl", "molecule": "CC(C)CNC(=O)OCC#N", "product": "CC(C)CNC(=O)O + N#CCO", "reaction_enthalpy_kcal_per_mol": 2.4}
{"substituent": "carboxy", "molecule": "N#CCOC(=O)NCC(=O)O", "product": "N#CCO + O=C(O)CNC(=O)O", "reaction_enthalpy_kcal_per_mol": 2.0}
{"substituent": "methyl", "molecule": "CCNC(=O)OCC#N", "product": "CCNC(=O)O + N#CCO", "reaction_enthalpy_kcal_per_mol": 2.3}
{"substituent": "nitro", "molecule": "N#CCOC(=O)NC[N+](=O)[O-]", "product": "N#CCO + O=C(O)NC[N+](=O)[O-]", "reaction_enthalpy_kcal_per_mol": 1.6}
{"substituent": "dimethylamino", "molecule": "CN(C)CNC(=O)OCC#N", "product": "CN(C)CNC(=O)O + N#CCO", "reaction_enthalpy_kcal_per_mol": 2.9}
{"substituent": "aminomethyl", "molecule": "N#CCOC(=O)NCCN", "product": "N#CCO + NCCNC(=O)O", "reaction_enthalpy_kcal_per_mol": 2.6}